**Isomers (calculated, gas phase, 298.15 K)**

**C9H13ClO2 (±0.5 kcal/mol)**

isomer	enthalpy above the lowest of these (kcal/mol)
COC(=O)[C@H]1C=CCC[C@@H]1CCl	0.0
OCCCC[C@H](Cl)c1ccco1	17.1
C=CCCC(=O)O[C@H](C=C)CCl	21.0

**C7H9FO (±0.19 kcal/mol)**

isomer	enthalpy above the lowest of these (kcal/mol)
O=C[C@H]1C[C@H]1/C=C/CF	0.0
O=C[C@H]1C[C@@H]1/C=C/CF	0.2
O=C[C@H]1C[C@@H]1/C=C\CF	1.7
O=C[C@H]1C[C@H]1/C=C\CF	2.5

**C9H18S (±0.2 kcal/mol)**

isomer	enthalpy above the lowest of these (kcal/mol)
CC[C@H]1CCCC[C@H]1SC	0.0
CC[C@H]1CCCC[C@@H]1SC	0.3